Acidities (computed, gas phase, 298.15 K, machine-learned potential, ±0.5 kcal/mol)

CC(C)(C)CN=CC[N+](=O)[O-]:

| ion formed | atom | deprotonation enthalpy (kcal/mol) |
| --- | --- | --- |
| CC(C)(C)CN=C[CH-][N+](=O)[O-] | C | 334.6 |

CC(=O)NCc1cccc(C2CO2)c1:

| ion formed | atom | deprotonation enthalpy (kcal/mol) |
| --- | --- | --- |
| CC(=O)[N-]Cc1cccc(C2CO2)c1 | N | 353.8 |
| [CH2-]C(=O)NCc1cccc(C2CO2)c1 | C | 371.6 |

CCc1ccccc1C#CCO:

| ion formed | atom | deprotonation enthalpy (kcal/mol) |
| --- | --- | --- |
| CCc1ccccc1C#CC[O-] | O | 366.6 |

NCOC(=O)CCl:

| ion formed | atom | deprotonation enthalpy (kcal/mol) |
| --- | --- | --- |
| NCOC(=O)[CH-]Cl | C | 360.6 |

CS(=O)(=O)CC(Cl)c1ccccc1:

| ion formed | atom | deprotonation enthalpy (kcal/mol) |
| --- | --- | --- |
| [CH2-]S(=O)(=O)CC(Cl)c1ccccc1 | C | 361.3 |

CC(C)(C)c1c[nH]c2ccccc12:

| ion formed | atom | deprotonation enthalpy (kcal/mol) |
| --- | --- | --- |
| CC(C)(C)c1c[n-]c2ccccc12 | N | 349.1 |

CC(=O)CCCC(C)Cl:

| ion formed | atom | deprotonation enthalpy (kcal/mol) |
| --- | --- | --- |
| CC(=O)[CH-]CCC(C)Cl | C | 361.2 |
| [CH2-]C(=O)CCCC(C)Cl | C | 362.5 |

CSc1csc(CO)n1:

| ion formed | atom | deprotonation enthalpy (kcal/mol) |
| --- | --- | --- |
| CSc1csc(C[O-])n1 | O | 358.8 |